Enthalpies of homolysis of CC(=O)c1sncc1C, calculated (gas phase, 298.15 K, some bonds left out, ±0.02 eV)

bond: radicals formed | enthalpy of homolysis (eV)
C-H: [CH2]c1cnsc1C(C)=O + [H] (hydrogen atom) | 3.859
C-H: [CH2]C(=O)c1sncc1C + [H] (hydrogen atom) | 4.185
C-C: C[C]=O (acetyl radical) + Cc1[c]snc1 | 4.408
C-C: CC(=O)c1[c]cns1 + [CH3] (methyl radical) | 4.650
C-H: CC(=O)c1sn[c]c1C + [H] (hydrogen atom) | 4.825